## Computed tautomeric equilibria (isolated molecules, 298.15 K, ±1.2 to 4 kJ/mol)

tautomer A: tautomer B; ΔH (A to B) (kJ/mol); ΔG (A to B) (kJ/mol)
- CC(=O)NC(SC1CCCCNCC1)C1(CN(C)C)CCCN1: CC(O)=NC(SC1CCCCNCC1)C1(CN(C)C)CCCN1; 54; 60
- CC(=O)NC(SC1CCCCNCC1)C1(CN(C)C)CCCN1: C=C(O)NC(SC1CCCCNCC1)C1(CN(C)C)CCCN1; 118; 123
- CCNC(=O)c1cccc(N)c1: CCN=C(O)c1cccc(N)c1; 59; 59
- CSCC(=O)N(C)Cc1ccccc1: CSC=C(O)N(C)Cc1ccccc1; 73; 75
- CS(=O)(=O)C1CCCC1C(N)=O: CS(=O)(=O)C1CCCC1=C(N)O; 78; 79
- CS(=O)(=O)C1CCCC1C(N)=O: CS(=O)(=O)C1CCCC1C(=N)O; 54; 56
- NC(=O)C#[N+][O-]: N=C(O)C#[N+][O-]; 51; 54
- Nc1ccc(C=CC2CC2CCl)cc1: N=C1C=CC(=CCC2CC2CCl)C=C1; 76; 76
- O=C(O)C1CC(Cl)OC1=O: O=C1OC(Cl)CC1=C(O)O; 37; 38
- O=C(O)C1CC(Cl)OC1=O: O=C(O)C1=C(O)OC(Cl)C1; 38; 38
- CC(=O)NC1CCC=C1S(C)(=O)=O: C=C(O)NC1CCC=C1S(C)(=O)=O; 102; 109
- CC(=O)NC1CCC=C1S(C)(=O)=O: CC(O)=NC1CCC=C1S(C)(=O)=O; 48; 53
- COc1c[nH]c(C(N)=O)n1: COc1cnc(C(=N)O)[nH]1; 71; 73
- COc1c[nH]c(C(N)=O)n1: COc1cnc(C(N)=O)[nH]1; 9; 10
- COc1c[nH]c(C(N)=O)n1: COC1=NC(C(=N)O)N=C1; 117; 120
- COc1c[nH]c(C(N)=O)n1: COC1=NC(C(N)=O)N=C1; 69; 70
- CCOc1nnc(N=CC(C#N)C(CC)(CC=O)c2cnsn2)o1: CCOc1nnc(N=CC(C#N)C(C=CO)(CC)c2cnsn2)o1; 43; 41
- CCOc1nnc(N=CC(C#N)C(CC)(CC=O)c2cnsn2)o1: CCOc1n[nH]c(=NC=C(C#N)C(C=CO)(CC)c2cnsn2)o1; 22; 26
- CCOc1nnc(N=CC(C#N)C(CC)(CC=O)c2cnsn2)o1: CCOc1nnc(NC=C(C#N)C(CC)(CC=O)c2cnsn2)o1; -14; -17
- CCOc1nnc(N=CC(C#N)C(CC)(CC=O)c2cnsn2)o1: CCOc1n[nH]c(=NC=C(C#N)C(CC)(CC=O)c2cnsn2)o1; 1; 2
- NCC(=O)c1cccc(Cc2ccccc2)c1: NC=C(O)c1cccc(Cc2ccccc2)c1; 29; 31
- NCC(=O)c1cccc(Cc2ccccc2)c1: N=CC(O)c1cccc(Cc2ccccc2)c1; 39; 42
- COC(=O)c1cccc(C(=O)NCO)c1: COC(=O)c1cccc(C(O)=NCO)c1; 55; 56